# Calculated geometry (isolated molecules, Å, at the energy minimum)

## CC(=O)c1cccc(C#C[C@@H]2CNCS[C@@H]2C=O)c1, C15H15NO2S

Rotational constants (GHz): 0.920, 0.122, 0.114

34
C15H15NO2S
C -1.874 -0.260 1.621
C 3.304 -3.143 -2.806
H 2.260 -3.206 -3.113
H 3.359 -3.441 -1.759
H -1.922 -1.276 2.023
H 3.905 -3.816 -3.408
H -3.093 0.958 0.323
C 1.388 0.220 -0.814
H 4.423 0.837 -3.138
H -4.316 1.866 2.215
H 3.294 2.756 -2.021
C -1.731 0.673 2.833
C 2.942 1.747 -1.861
C 0.263 -0.003 0.041
C 3.826 -1.740 -2.982
H 1.348 2.346 -0.543
H -3.194 -0.770 0.002
C 3.120 -0.621 -2.283
H -5.398 0.812 3.143
O 4.796 -1.515 -3.677
C -4.443 0.864 2.625
O -1.811 2.672 1.484
H 1.662 -1.850 -1.276
H -1.166 2.725 3.391
H -0.896 0.344 3.453
C 1.851 1.522 -1.028
H -4.542 -1.023 1.913
C -0.695 -0.147 0.765
C -3.156 -0.021 0.792
C 2.030 -0.848 -1.447
C 3.576 0.683 -2.486
N -4.392 -0.088 1.554
S -3.182 0.605 3.932
C -1.537 2.139 2.532

## O=C[C@@H]([SiH3])/C=C/Oc1ccccc1, C10H12O2Si

Rotational constants (GHz): 1.761, 0.273, 0.242

25
C10H12O2Si
H -2.403 0.169 -0.754
H -1.457 1.335 -3.475
C -1.548 -0.463 -0.950
H 0.693 0.278 -3.137
C 1.518 0.825 3.921
H -0.768 -0.491 -4.896
C 0.391 0.414 3.226
C 0.429 0.353 1.837
C 2.705 1.113 1.853
H -0.819 -2.013 -2.266
H 3.559 1.487 3.786
H -0.520 0.137 3.737
C 1.578 0.710 1.140
H 1.489 0.870 5.001
C -1.481 -1.143 -2.280
C -2.816 -1.576 -2.805
O -0.730 -0.036 1.212
Si -0.712 0.067 -3.529
H 0.277 -1.226 -0.160
O -3.875 -1.134 -2.431
C 2.682 1.171 3.239
C -0.604 -0.609 -0.023
H 3.599 1.392 1.312
H 1.589 0.695 0.060
H -2.776 -2.324 -3.618

## O=C(O)[C@@H]1O[C@@H]1CO, C4H6O4

Rotational constants (GHz): 3.073, 1.831, 1.618

14
C4H6O4
O -1.207 -1.130 0.425
H -2.166 0.406 -0.465
C 0.920 0.736 -0.208
C -1.559 0.231 0.423
H -2.160 0.489 1.301
C 1.114 -0.550 -0.952
H 1.569 1.522 -0.577
O 1.600 -1.541 -0.191
O 0.928 -0.637 -2.136
H -0.570 2.193 0.443
H 1.692 -2.305 -0.775
C -0.356 1.130 0.389
O 0.746 0.711 1.205
H -0.552 -1.256 1.119

## O=C(O)[C@@H]1O[C@H]1CO, C4H6O4

Rotational constants (GHz): 4.878, 1.177, 1.072

14
C4H6O4
O -1.474 -2.174 -1.163
H -1.260 -0.391 0.562
O -0.403 1.189 -0.583
H -0.503 1.809 1.715
H -1.496 -2.721 -1.959
H 1.795 1.709 1.250
O 0.024 1.144 2.168
O -0.270 -0.877 -2.550
C 1.119 0.852 1.333
H 1.474 0.247 -0.771
C 0.688 0.448 -0.050
C -0.611 -0.190 -0.279
C -0.751 -1.080 -1.470
H 1.669 0.035 1.797

## O[C@@H](/C=C/c1cccs1)[C@@H]1CO1, C9H10O2S

Rotational constants (GHz): 2.343, 0.333, 0.299

22
C9H10O2S
H -0.720 0.153 -1.123
H 2.204 -2.524 1.479
H 1.517 -0.067 0.951
C 0.074 -4.200 -0.465
O 1.217 2.232 0.664
O -1.178 3.976 0.169
C 0.768 -0.423 0.256
H -0.382 -5.075 -0.895
C 1.428 -2.799 0.780
C -2.062 3.192 -0.640
C -1.117 2.548 0.267
S -0.477 -2.640 -0.912
C 0.664 -1.865 0.125
H -1.845 3.214 -1.701
H 1.578 -5.008 0.852
C 0.034 0.472 -0.411
H -3.106 3.255 -0.364
C 0.167 1.951 -0.242
H 1.242 3.186 0.774
H 0.378 2.410 -1.217
H -1.473 2.150 1.210
C 1.091 -4.136 0.443

## O[C@@H](/C=C/c1cccs1)[C@H]1CO1, C9H10O2S

Rotational constants (GHz): 2.381, 0.337, 0.321

22
C9H10O2S
H 0.203 -3.355 2.344
S 1.672 2.391 -0.056
O -1.337 -1.995 -1.006
H 0.534 -2.291 -1.813
C -0.155 4.161 0.191
H -1.406 0.303 -0.543
H 1.950 4.773 0.379
H 1.576 -0.373 -0.582
H -1.895 2.823 -0.115
H -1.570 -2.926 -0.927
O -0.212 -4.048 0.374
H -0.656 5.105 0.340
C -0.823 2.932 -0.054
C 1.202 4.016 0.216
C 0.540 -2.840 0.233
C -0.274 -3.058 1.420
C 0.503 -0.528 -0.634
H -1.224 -2.549 1.501
C 0.064 -1.935 -0.886
C -0.343 0.494 -0.472
H 1.615 -2.971 0.304
C 0.034 1.871 -0.212